Reaction enthalpies from bond strengths (calculated, isolated molecules, 298.15 K, bond dissociation enthalpies in kJ/mol, ±1.9 kJ/mol)

Cc1ccc(Br)s1 + O (water) -> Oc1ccc(Br)s1 + C (methane): ΔH 50.4 kJ/mol
  broken: C-C in Cc1ccc(Br)s1 453.5, O-H in O (water) 496.4
  formed: C-O in Oc1ccc(Br)s1 461.5, C-H in C (methane) 438.0